Computed reaction energies (isolated molecules, 298.15 K, ±0.6 kcal/mol):

reaction: ΔH (kcal/mol); Gibbs energy of reaction (kcal/mol)
- FC1(S)COCO1 + ClCl ⇌ FC1(S)COC(Cl)O1 + Cl: -34.0; -33.2
- FC1(S)COCO1 + ClCl ⇌ FC1(S)OCOC1Cl + Cl: -30.5; -29.6
- COCc1cccs1 + ClCl ⇌ COC(Cl)c1cccs1 + Cl: -32.2; -31.6
- COCc1cccs1 + C ⇌ COC + Cc1cccs1: 4.5; 2.5
- CC(=O)CCCCS + CO ⇌ COC(C)(O)CCCCS: -8.0; 6.8
- CC(=O)CCCCS + C ⇌ CCCCC(C)=O + CS: 3.8; 1.9
- N#CC(CCN)CCO + ClCl ⇌ N#CC(CCN)C(Cl)CO + Cl: -29.0; -29.7
- N#CC(CCN)CCO + C ⇌ CCCO + N#CCCCN: 4.3; 0.5
- C#CC(N)C(=O)OCO + C ⇌ C#C + CC(N)C(=O)OCO: 1.8; 1.8
- C#CC(N)C(=O)OCO ⇌ C#CC(N)C(=O)OC=O + [H][H]: 15.6; 6.1
- COC(CN)OC + C ⇌ CCN + COCOC: 6.8; 5.0
- COC(CN)OC + ClCl ⇌ COC(OC)C(N)Cl + Cl: -33.6; -32.9
- N#CC1CCCC1F + O ⇌ NC(=O)C1CCCC1F: -18.1; -6.9
- N#CC1CCCC1F + ClCl ⇌ N#CC1C(F)CCC1Cl + Cl: -27.9; -26.9
- Oc1ccsc1 + ClCl ⇌ Oc1ccsc1Cl + Cl: -26.6; -26.1
- Oc1ccsc1 + O[N+](=O)[O-] ⇌ O=[N+]([O-])c1cc(O)cs1 + O: -26.1; -24.8